# Computed effects of one substituent (isolated molecules, 298.15 K, ±0.5 kcal/mol)

## Bond dissociation enthalpy

substituent: molecule | product | bond dissociation enthalpy (kcal/mol)
tert-butyl: CC(C)(C)c1ccc(C(=O)O)cn1 | CC(C)(C)c1ccc(C(=O)O)[c]n1 + [H] | 107.5
isopropyl: CC(C)c1ccc(C(=O)O)cn1 | CC(C)c1ccc(C(=O)O)[c]n1 + [H] | 107.8
vinyl: C=Cc1ccc(C(=O)O)cn1 | C=Cc1ccc(C(=O)O)[c]n1 + [H] | 107.8
phenyl: O=C(O)c1ccc(-c2ccccc2)nc1 | O=C(O)c1[c]nc(-c2ccccc2)cc1 + [H] | 107.8
benzyl: O=C(O)c1ccc(Cc2ccccc2)nc1 | O=C(O)c1[c]nc(Cc2ccccc2)cc1 + [H] | 108.2
H: 3-carboxypyridine (O=C(O)c1cccnc1) | O=C(O)c1[c]nccc1 + [H] | 108.3
methoxy: COc1ccc(C(=O)O)cn1 | COc1ccc(C(=O)O)[c]n1 + [H] | 109.0
acetamido: CC(=O)Nc1ccc(C(=O)O)cn1 | CC(=O)Nc1ccc(C(=O)O)[c]n1 + [H] | 109.0
acetoxy: CC(=O)Oc1ccc(C(=O)O)cn1 | CC(=O)Oc1ccc(C(=O)O)[c]n1 + [H] | 109.3
chloro: O=C(O)c1ccc(Cl)nc1 | O=C(O)c1[c]nc(Cl)cc1 + [H] | 109.4
bromo: O=C(O)c1ccc(Br)nc1 | O=C(O)c1[c]nc(Br)cc1 + [H] | 109.4
hydroxy: O=C(O)c1ccc(O)nc1 | O=C(O)c1[c]nc(O)cc1 + [H] | 109.6

substituent: molecule | product | bond dissociation enthalpy (kcal/mol)
vinyl: C=CCCCC#N | C=C[CH]CCC#N + [H] | 86.6
ethynyl: C#CCCCC#N | C#C[CH]CCC#N + [H] | 89.7
formyl: N#CCCCC=O | N#CCC[CH]C=O + [H] | 92.3
methylthio: CSCCCC#N | CS[CH]CCC#N + [H] | 92.7
methoxy: COCCCC#N | CO[CH]CCC#N + [H] | 95.4
cyclopropyl: N#CCCCC1CC1 | N#CCC[CH]C1CC1 + [H] | 97.5
chloro: N#CCCCCl | N#CCC[CH]Cl + [H] | 98.2
acetoxy: CC(=O)OCCCC#N | CC(=O)O[CH]CCC#N + [H] | 98.6
2-oxopropyl: CC(=O)CCCCC#N | CC(=O)C[CH]CCC#N + [H] | 99.1
propargyl: C#CCCCCC#N | C#CC[CH]CCC#N + [H] | 100.5
methylsulfonyl: CS(=O)(=O)CCCC#N | CS(=O)(=O)[CH]CCC#N + [H] | 101.1
trifluoromethyl: N#CCCCC(F)(F)F | N#CCC[CH]C(F)(F)F + [H] | 102.6

## Proton affinity

substituent: molecule | product | proton affinity (kcal/mol)
cyano: CC(=O)OC(=O)CC#N | CC(=[OH+])OC(=O)CC#N | 187.3
propynyl: CC#CCC(=O)OC(C)=O | CC#CCC(=O)OC(C)=[OH+] | 198.6
2-furyl: CC(=O)OC(=O)Cc1ccco1 | CC(=[OH+])OC(=O)Cc1ccco1 | 199.2
2-thienyl: CC(=O)OC(=O)Cc1cccs1 | CC(=[OH+])OC(=O)Cc1cccs1 | 199.7
oxiranyl: CC(=O)OC(=O)CC1CO1 | CC(=[OH+])OC(=O)CC1CO1 | 200.4
isopropenyl: C=C(C)CC(=O)OC(C)=O | C=C(C)CC(=O)OC(C)=[OH+] | 201.3
allyl: C=CCCC(=O)OC(C)=O | C=CCCC(=O)OC(C)=[OH+] | 201.8
cyclopropyl: CC(=O)OC(=O)CC1CC1 | CC(=[OH+])OC(=O)CC1CC1 | 201.8
dihydroxyboryl: CC(=O)OC(=O)CB(O)O | CC(=[OH+])OC(=O)CB(O)O | 202.1
tert-butyl: CC(=O)OC(=O)CC(C)(C)C | CC(=[OH+])OC(=O)CC(C)(C)C | 202.7
methoxymethyl: COCCC(=O)OC(C)=O | COCCC(=O)OC(C)=[OH+] | 203.0
trimethylsilyl: CC(=O)OC(=O)C[Si](C)(C)C | CC(=[OH+])OC(=O)C[Si](C)(C)C | 207.5